# Bond strengths, computed (isolated molecules, 298.15 K, some bonds left out, ±0.5 kcal/mol)

## C1CSCC2CCC2C1

bond: radicals formed; bond dissociation enthalpy (kcal/mol)
- C-H: [CH]1SCCCC2CCC12 + [H]; 91.5
- C-H: [CH]1CCC2CCC2CS1 + [H]; 93.7
- C-H: [CH]1CSCC2CCC2C1 + [H]; 96.1
- C-H: C1CSCC2CC[C]2C1 + [H]; 96.2
- C-H: C1CSC[C]2CCC2C1 + [H]; 96.7
- C-H: [CH]1CCSCC2CCC12 + [H]; 97.0
- C-H: [CH]1CC2CCCSCC12 + [H]; 99.7
- C-H: [CH]1CC2CSCCCC12 + [H]; 99.9

## C1CSCCC2NC2C1

- N-H: C1CSCCC2[N]C2C1 + [H]; 93.8
- C-H: [CH]1CCC2NC2CCS1 + [H]; 93.9
- C-H: [CH]1CC2NC2CCCS1 + [H]; 94.2
- C-H: [CH]1CSCCCC2NC12 + [H]; 95.1
- C-H: [CH]1CSCCC2NC2C1 + [H]; 97.2
- C-H: [CH]1CCSCCC2NC12 + [H]; 97.7
- C-H: C1CSCC[C]2NC2C1 + [H]; 101.8
- C-H: C1CSCCC2N[C]2C1 + [H]; 101.8

## C1CSCSC1

- C-H: [CH]1SCCCS1 + [H]; 88.6
- C-H: [CH]1CCSCS1 + [H]; 93.5
- C-H: [CH]1CSCSC1 + [H]; 96.6

## C1Cc2n[nH]nc21

- C-H: [CH]1Cc2n[nH]nc21 + [H]; 95.5
- N-H: C1CC2=N[N]N=C12 + [H]; 106.0

## C1Cc2n[nH]nc2N1

- N-H: C1Cc2n[nH]nc2[N]1 + [H]; 84.9
- C-H: [CH]1CNc2n[nH]nc21 + [H]; 86.7
- N-H: C1CC2=N[N]N=C2N1 + [H]; 91.0
- C-H: [CH]1Cc2n[nH]nc2N1 + [H]; 91.8

## C1Cc2nnoc2C1

- C-H: [CH]1CCc2nnoc21 + [H]; 86.0
- C-H: [CH]1Cc2nnoc2C1 + [H]; 97.3